Computed positions (Å) and forces (kcal/mol/Å, ±0.2), distorted molecules. Atoms in the order of the SMILES, hydrogens last

Cc1ccc([C@@H]2O[C@H]2B(O)O)cc1

Energy above the relaxed shape: 59.5 kcal/mol

atom,x (Å),y (Å),z (Å),Fx (kcal/mol/Å),Fy (kcal/mol/Å),Fz (kcal/mol/Å)
C1,-3.669,-1.919,1.145,-2.3,99.7,84.6
C2,-2.310,-1.240,0.940,4.6,-168.7,-119.4
C3,-1.450,-2.043,-0.067,-57.9,109.7,84.2
C4,-0.312,-1.427,-0.403,83.3,-120.8,-78.4
C5,0.240,-0.373,0.180,31.2,119.4,47.0
C6,1.593,0.260,-0.166,-45.1,-31.4,-50.8
O7,2.130,1.123,0.696,16.3,38.9,3.5
C8,1.693,1.716,-0.690,8.1,-51.4,56.9
B9,2.897,2.157,-1.517,20.0,-25.9,-16.4
O10,2.662,2.671,-2.742,14.9,21.0,-12.0
O11,4.165,1.789,-1.167,-5.7,34.9,-62.4
C12,-0.528,0.332,1.093,17.9,36.7,4.6
C13,-1.781,-0.136,1.385,-57.1,71.4,108.1
H14,-4.314,-1.728,0.292,-2.0,-9.6,2.9
H15,-3.626,-2.909,1.544,3.7,-16.7,-9.5
H16,-4.083,-1.270,2.112,6.6,-36.6,-55.5
H17,-1.841,-2.815,-0.599,-21.4,-53.6,-24.3
H18,0.445,-2.080,-1.045,-38.1,34.8,16.7
H19,2.195,-0.519,-0.644,13.7,9.7,1.1
H20,0.834,2.314,-0.545,-20.5,6.7,0.8
H21,3.488,2.944,-3.182,-14.9,-7.4,6.3
H22,4.204,1.475,-0.313,2.5,-25.2,66.5
H23,-0.232,1.312,1.552,2.7,-29.0,-12.5
H24,-2.472,0.333,2.232,39.7,-6.3,-42.1

O/N=C(/CS)c1cccs1

Energy above the relaxed shape: 14.7 kcal/mol

atom,x (Å),y (Å),z (Å),Fx (kcal/mol/Å),Fy (kcal/mol/Å),Fz (kcal/mol/Å)
O1,0.310,2.676,0.433,-16.6,35.4,-0.4
N2,-0.923,2.040,0.171,35.9,-22.3,13.0
C3,-0.726,0.753,0.149,-23.5,8.1,-20.9
C4,-2.031,0.090,-0.125,-24.9,-31.4,32.8
S5,-2.270,-0.533,-1.807,3.4,37.9,-13.3
C6,0.481,-0.082,0.220,-13.1,105.4,19.2
C7,0.500,-1.405,0.128,-38.3,-50.3,-19.9
C8,1.775,-1.902,0.289,66.9,-34.2,1.1
C9,2.742,-0.929,0.513,-50.3,12.5,0.4
S10,2.058,0.674,0.581,-21.1,-48.8,-12.3
H11,0.013,3.607,0.523,12.7,-19.8,-2.0
H12,-2.878,0.723,0.153,9.6,7.5,-7.8
H13,-2.173,-0.750,0.605,6.9,5.6,-21.4
H14,-2.208,0.767,-2.365,-2.0,-37.2,12.1
H15,-0.390,-2.038,-0.154,27.6,20.9,11.8
H16,2.040,-2.977,0.186,-6.0,23.3,4.6
H17,3.758,-0.993,0.730,32.9,-12.6,2.9

CC(=O)C[C@@](O)(C#N)OC(F)(F)F

Energy above the relaxed shape: 16.5 kcal/mol

atom,x (Å),y (Å),z (Å),Fx (kcal/mol/Å),Fy (kcal/mol/Å),Fz (kcal/mol/Å)
C1,1.891,0.941,-1.965,50.0,-47.6,-3.3
C2,0.587,0.711,-1.388,-61.8,-16.0,30.1
O3,-0.246,1.590,-1.279,4.3,10.5,-5.3
C4,0.195,-0.704,-0.857,29.8,7.0,-21.0
C5,-0.768,-0.675,0.342,-18.8,19.3,-30.8
O6,-1.946,-0.040,-0.030,-13.6,-48.5,34.3
C7,-1.116,-2.041,0.751,-4.5,-145.5,18.8
N8,-1.202,-3.238,0.957,6.5,131.8,-20.5
O9,-0.070,-0.030,1.392,32.8,-11.2,-39.7
C10,-0.701,0.420,2.466,-36.8,28.1,-48.3
F11,-1.297,1.614,2.183,-0.3,-15.9,11.1
F12,-1.615,-0.431,2.849,-16.8,-4.5,22.1
F13,0.193,0.631,3.338,29.6,6.8,53.8
H14,2.641,0.838,-1.140,-11.0,10.5,-12.8
H15,2.197,0.100,-2.651,-11.1,19.3,10.7
H16,1.930,1.877,-2.461,4.4,17.6,-6.2
H17,-0.194,-1.262,-1.753,1.2,7.6,26.6
H18,1.141,-1.145,-0.563,0.4,-12.4,2.9
H19,-1.711,0.778,-0.406,15.6,43.3,-22.5

C=C[C@@H](SC)S/C=C/c1ccncc1

Energy above the relaxed shape: 8.5 kcal/mol

atom,x (Å),y (Å),z (Å),Fx (kcal/mol/Å),Fy (kcal/mol/Å),Fz (kcal/mol/Å)
C1,-0.534,-3.133,-1.560,-2.6,66.5,-34.4
C2,-0.098,-2.210,-2.457,-53.5,15.2,31.0
C3,-0.779,-0.834,-2.741,30.7,-35.8,57.1
S4,-2.361,-0.744,-1.929,-9.2,9.7,-1.3
C5,-2.850,0.881,-2.555,-7.7,5.3,0.5
S6,0.410,0.499,-2.249,-3.2,1.0,-11.3
C7,0.515,0.267,-0.531,-7.0,-20.2,-20.0
C8,0.988,1.193,0.292,2.5,15.9,-16.6
C9,1.177,0.997,1.695,-1.8,3.9,24.4
C10,0.923,-0.199,2.386,10.5,11.2,8.5
C11,1.114,-0.249,3.758,9.3,2.3,-8.8
N12,1.548,0.785,4.486,-2.7,14.8,9.9
C13,1.745,1.952,3.863,-12.6,-13.6,-34.8
C14,1.569,2.093,2.454,11.4,14.2,35.7
H15,0.027,-3.992,-1.462,19.3,-40.5,10.4
H16,-1.409,-2.939,-0.967,-4.5,-5.9,3.5
H17,0.784,-2.348,-2.996,28.9,-7.6,-18.8
H18,-0.908,-0.726,-3.769,-1.8,8.1,-41.1
H19,-3.826,1.126,-2.102,9.0,-4.7,-7.5
H20,-2.923,0.877,-3.657,-1.0,-0.6,13.0
H21,-2.130,1.641,-2.233,-2.0,-4.8,-2.3
H22,0.244,-0.736,-0.224,-0.7,1.8,5.1
H23,1.236,2.184,-0.102,-1.5,-7.9,2.9
H24,0.674,-1.095,1.873,-7.9,-11.8,-8.6
H25,0.976,-1.179,4.295,-1.8,0.6,-0.2
H26,1.998,2.818,4.460,4.3,-3.1,2.1
H27,1.772,3.078,2.007,-4.5,-14.0,1.8

C/N=C(/CC=O)c1ccc(F)cc1

Energy above the relaxed shape: 41.3 kcal/mol

atom,x (Å),y (Å),z (Å),Fx (kcal/mol/Å),Fy (kcal/mol/Å),Fz (kcal/mol/Å)
C1,0.385,2.625,0.670,139.6,-75.6,-183.5
N2,-0.529,2.036,-0.405,49.1,164.6,73.6
C3,-0.645,0.849,-0.465,-39.1,-143.9,-18.3
C4,-1.615,0.446,-1.556,-23.5,-28.6,-35.0
C5,-0.946,0.591,-2.936,21.6,-106.6,-27.1
O6,-0.712,-0.431,-3.677,-20.6,89.9,54.6
C7,-0.037,-0.298,0.313,-18.5,53.9,-39.8
C8,0.038,-0.248,1.668,15.5,-32.0,24.4
C9,0.632,-1.275,2.411,-12.4,-1.9,-44.1
C10,1.129,-2.334,1.654,-6.3,26.4,-5.6
F11,1.644,-3.361,2.292,12.4,-22.6,8.0
C12,1.103,-2.334,0.252,9.6,-45.7,3.0
C13,0.463,-1.333,-0.438,21.0,-15.3,54.5
H14,-0.012,2.936,1.465,-88.0,56.4,138.1
H15,1.270,1.889,0.985,-44.7,29.3,-15.8
H16,0.929,3.458,0.128,-18.1,-16.8,20.3
H17,-2.474,1.145,-1.612,11.7,-6.2,11.5
H18,-2.015,-0.600,-1.415,12.2,24.9,-9.2
H19,-0.542,1.576,-3.178,-3.1,3.2,-5.0
H20,-0.411,0.523,2.208,-13.4,28.8,12.8
H21,0.546,-1.253,3.466,7.8,-6.6,18.0
H22,1.494,-3.222,-0.301,-5.2,20.1,16.3
H23,0.453,-1.388,-1.462,-7.6,3.9,-51.6

C[S@@](=O)C[C@@H](F)c1ccc(F)cc1

Energy above the relaxed shape: 15.8 kcal/mol

atom,x (Å),y (Å),z (Å),Fx (kcal/mol/Å),Fy (kcal/mol/Å),Fz (kcal/mol/Å)
C1,2.218,2.463,-1.530,0.1,-0.3,-0.2
S2,1.436,1.480,-0.249,0.6,-0.4,-1.1
O3,1.276,2.360,0.935,-0.3,0.3,0.9
C4,-0.189,1.409,-1.039,0.1,0.7,-0.6
C5,-1.217,0.893,-0.045,-1.8,-1.2,-4.4
F6,-2.447,0.929,-0.697,-1.4,1.4,-1.1
C7,-0.935,-0.501,0.435,23.4,23.1,44.6
C8,-0.222,-0.594,1.707,-68.9,-206.7,-141.1
C9,0.055,-1.980,2.070,2.4,56.8,9.2
C10,-0.331,-3.051,1.287,-1.2,9.6,-1.3
F11,-0.042,-4.295,1.703,0.4,1.5,0.8
C12,-1.010,-2.891,0.092,-0.1,-1.4,-0.2
C13,-1.306,-1.603,-0.334,5.2,1.7,9.6
H14,1.688,3.410,-1.619,-0.1,0.1,-0.1
H15,2.205,1.910,-2.468,0.0,0.4,0.4
H16,3.244,2.634,-1.213,-0.2,0.0,-0.1
H17,-0.458,2.417,-1.357,0.1,-0.3,0.0
H18,-0.121,0.741,-1.900,0.0,0.1,0.2
H19,-1.273,1.577,0.800,-0.4,0.4,0.0
H20,0.035,0.160,2.230,40.7,118.7,82.8
H21,0.578,-2.153,2.998,0.9,-5.7,1.0
H22,-1.300,-3.759,-0.481,0.0,-0.1,0.0
H23,-1.849,-1.454,-1.257,0.3,1.5,0.8